Proton affinities (computed, gas phase, 298.15 K, ±0.02 eV)

CSc1coc(CN)n1:

ion formed,atom,proton affinity (eV)
CSc1coc(CN)[nH+]1,N,9.682
C[SH+]c1coc(CN)n1,S,8.592

Nc1nccc(O)n1:

ion formed,atom,proton affinity (eV)
Nc1nc(O)cc[nH+]1,N,9.668
Nc1nccc(O)[nH+]1,N,9.315
[NH3+]c1nccc(O)n1,N,8.810
Nc1nccc([OH2+])n1,O,7.506

CC(=O)OC(CN)CO:

ion formed,atom,proton affinity (eV)
CC(=O)OC(C[NH3+])CO,N,9.914

CN=CS(C)(=O)=O:

ion formed,atom,proton affinity (eV)
C[NH+]=CS(C)(=O)=O,N,8.965
CN=CS(C)(=O)=[OH+],O,8.422

OCCC1CC(O)C1:

ion formed,atom,proton affinity (eV)
OCCC1CC([OH2+])C1,O,9.137

Oc1ncoc1Cl:

ion formed,atom,proton affinity (eV)
Oc1[nH+]coc1Cl,N,8.811
[OH2+]c1ncoc1Cl,O,7.130